# Bond strengths of C#Cc1cc2cccc(C(=O)O)c2[nH]1 (computed, isolated molecules, 298.15 K, from a machine-learned potential, ±0.6 kcal/mol)

bond: radicals formed; bond dissociation enthalpy (kcal/mol)
C-C: [C]#C + O=C(O)c1cccc2c[c][nH]c12; 146.7
C-C: C#Cc1cc2ccc[c]c2[nH]1 + O=[C]O; 112.3
C-O: C#Cc1cc2cccc([C]=O)c2[nH]1 + hydroxyl radical, [OH]; 110.4
C-H: [C]#Cc1cc2cccc(C(=O)O)c2[nH]1 + hydrogen atom, [H]; 125.0
C-H: C#Cc1[c]c2cccc(C(=O)O)c2[nH]1 + hydrogen atom, [H]; 120.8
C-H: C#Cc1cc2[c]ccc(C(=O)O)c2[nH]1 + hydrogen atom, [H]; 113.2
C-H: C#Cc1cc2c[c]cc(C(=O)O)c2[nH]1 + hydrogen atom, [H]; 113.5
C-H: C#Cc1cc2cc[c]c(C(=O)O)c2[nH]1 + hydrogen atom, [H]; 114.2
O-H: C#Cc1cc2cccc(C([O])=O)c2[nH]1 + hydrogen atom, [H]; 111.4
N-H: C#CC1=Cc2cccc(C(=O)O)c2[N]1 + hydrogen atom, [H]; 102.1